Tautomeric equilibria, computed (gas phase, 298.15 K, machine-learned potential, ±0.03 eV)

tautomer A	tautomer B	ΔH (A to B) (eV)	ΔG (A to B) (eV)
C=C(O)Nc1c[nH]c2cc(CC)ccc12	CCc1ccc2c(NC(C)=O)c[nH]c2c1	-1.111	-1.126
CCc1ccc2c(N=C(C)O)c[nH]c2c1	CCc1ccc2c(NC(C)=O)c[nH]c2c1	-0.495	-0.520
CN(C)C1=C2C=CC(C(=N)O)C=C2N=C1	CN(C)c1c[nH]c2cc(C(N)=O)ccc12	-1.849	-1.843
CN(C)C1=c2ccc(=C(N)O)cc2N=C1	CN(C)c1c[nH]c2cc(C(N)=O)ccc12	-1.579	-1.569
CN(C)c1c[nH]c2cc(C(=N)O)ccc12	CN(C)c1c[nH]c2cc(C(N)=O)ccc12	-0.497	-0.509
CN(C)C1=C2C=CC(C(N)=O)C=C2N=C1	CN(C)c1c[nH]c2cc(C(N)=O)ccc12	-1.316	-1.295
CN(C)C1=CN=C2CC(=O)C=CC12	CN(C)c1c[nH]c2cc(O)ccc12	-1.160	-1.149
CN(C)C1=CN=C2CC(O)=CC=C12	CN(C)c1c[nH]c2cc(O)ccc12	-1.269	-1.259
CN(C)c1c[nH]c2c1C=CC(=O)C2	CN(C)c1c[nH]c2cc(O)ccc12	-0.483	-0.466
CN(C)C1=CN=C2C=C(O)CC=C12	CN(C)c1c[nH]c2cc(O)ccc12	-1.173	-1.171
CN(C)c1ccc2c(c1)N=CC2C(=O)O	CN(C)c1ccc2c(C(=O)O)c[nH]c2c1	-0.691	-0.683
CN(C)c1ccc2c(c1)N=CC2=C(O)O	CN(C)c1ccc2c(C(=O)O)c[nH]c2c1	-1.243	-1.225
CN(C)c1ccc2c(c1)N=CC2C=O	CN(C)c1ccc2c(C=O)c[nH]c2c1	-0.674	-0.653
CN(C)c1ccc2c(c1)N=CC2=CO	CN(C)c1ccc2c(C=O)c[nH]c2c1	-0.644	-0.639
CN(C)c1ccc2c(c1)NCC2=O	CN(C)c1ccc2c(O)c[nH]c2c1	0.299	0.257
CN(C)c1ccc2c(c1)=NCC=2O	CN(C)c1ccc2c(O)c[nH]c2c1	-0.749	-0.813